# Conformers, computed (isolated molecules, atoms numbered as in the SMILES, hydrogens last, ±0.4 kJ/mol)

## O=C(Nc1nccs1)Nc1cc(Br)c(OC(F)(F)F)c2oncc12

conformer: shape, ΔE (kJ/mol)
- 1: O1-C2-N3-C4 -179°; C2-N3-C4-N5 -1°; O1-C2-N9-C10 0°; C2-N9-C10-C11 2°; C12-C14-O15-C16 101°; hydrogen bond N9-H···N5 1.86 Å, 0.00
- 2: O1-C2-N3-C4 -175°; C2-N3-C4-N5 -3°; O1-C2-N9-C10 7°; C2-N9-C10-C11 149°; C12-C14-O15-C16 -101°; hydrogen bond N9-H···N5 1.88 Å, 3.61
- 3: O1-C2-N3-C4 174°; C2-N3-C4-N5 3°; O1-C2-N9-C10 -7°; C2-N9-C10-C11 -147°; C12-C14-O15-C16 -99°; hydrogen bond N9-H···N5 1.88 Å, 4.06
- 4: O1-C2-N3-C4 0°; C2-N3-C4-N5 -179°; O1-C2-N9-C10 0°; C2-N9-C10-C11 5°; C12-C14-O15-C16 -100°, 21.32

## O=C(Nc1nccs1)c1ccc(S(=O)(=O)C2CCCCC2)cc1

- 1: O1-C2-N3-C4 1°; C2-N3-C4-N5 -179°; O1-C2-C9-C10 -156°; C11-C12-S13-O14 -13°; C12-S13-C16-C17 175°; S13 on C16 equatorial, 0.00
- 2: O1-C2-N3-C4 2°; C2-N3-C4-N5 -179°; O1-C2-C9-C10 -153°; C11-C12-S13-O14 -30°; C12-S13-C16-C17 63°; S13 on C16 equatorial, 0.29
- 3: O1-C2-N3-C4 -1°; C2-N3-C4-N5 179°; O1-C2-C9-C10 155°; C11-C12-S13-O14 159°; C12-S13-C16-C17 174°; S13 on C16 equatorial, 0.32
- 4: O1-C2-N3-C4 0°; C2-N3-C4-N5 178°; O1-C2-C9-C10 -24°; C11-C12-S13-O14 -35°; C12-S13-C16-C17 -180°, 24.11
- 5: O1-C2-N3-C4 -1°; C2-N3-C4-N5 179°; O1-C2-C9-C10 -18°; C11-C12-S13-O14 168°; C12-S13-C16-C17 -63°, 24.21

## O=C(Nc1nccs1)c1ccns1

- 1: O1-C2-N3-C4 0°; C2-N3-C4-N5 -180°; O1-C2-C9-C10 180°, 0.00
- 2: O1-C2-N3-C4 0°; C2-N3-C4-N5 180°; O1-C2-C9-C10 0°, 1.51
- 3: O1-C2-N3-C4 -157°; C2-N3-C4-N5 -172°; O1-C2-C9-C10 -134°, 30.29
- 4: O1-C2-N3-C4 160°; C2-N3-C4-N5 167°; O1-C2-C9-C10 -53°, 32.15

18
O=C(Nc1nccs1)c1ccns1 conformer 1, 0.00 kJ/mol
O -1.165 -1.220 -1.129
C -0.909 -0.271 -0.408
N 0.350 -0.022 0.053
C 1.458 -0.806 -0.230
N 2.619 -0.489 0.263
C 3.556 -1.406 -0.147
C 3.092 -2.403 -0.945
S 1.404 -2.218 -1.219
C -1.950 0.685 0.021
C -1.896 1.801 0.822
C -3.179 2.384 0.925
N -4.150 1.778 0.264
S -3.552 0.469 -0.516
H 0.535 0.767 0.648
H 4.577 -1.290 0.176
H 3.639 -3.221 -1.380
H -1.015 2.192 1.307
H -3.413 3.272 1.494

18
O=C(Nc1nccs1)c1ccns1 conformer 2, 1.51 kJ/mol
O -0.383 -1.232 -1.079
C -0.252 -0.685 -0.001
N 0.215 0.592 0.115
C 0.583 1.391 -0.957
N 1.017 2.599 -0.746
C 1.315 3.194 -1.948
C 1.104 2.430 -3.051
S 0.501 0.882 -2.603
C -0.591 -1.372 1.268
C -1.081 -2.651 1.348
C -1.299 -3.007 2.697
N -1.007 -2.092 3.605
S -0.450 -0.747 2.852
H 0.314 1.037 1.014
H 1.690 4.204 -1.950
H 1.266 2.686 -4.083
H -1.263 -3.271 0.486
H -1.680 -3.959 3.035

18
O=C(Nc1nccs1)c1ccns1 conformer 3, 30.29 kJ/mol
O 1.978 -1.959 1.655
C 1.295 -1.191 1.009
N 0.564 -0.207 1.635
C -0.567 0.492 1.225
N -0.987 1.501 1.928
C -2.171 1.974 1.417
C -2.653 1.316 0.331
S -1.592 0.031 -0.094
C 1.272 -1.234 -0.471
C 1.358 -0.204 -1.375
C 1.411 -0.718 -2.689
N 1.358 -2.034 -2.805
S 1.275 -2.712 -1.318
H 0.756 -0.126 2.623
H -2.640 2.825 1.884
H -3.532 1.526 -0.252
H 1.387 0.842 -1.114
H 1.487 -0.122 -3.587

18
O=C(Nc1nccs1)c1ccns1 conformer 4, 32.15 kJ/mol
O 1.445 -1.150 2.487
C 0.797 -0.838 1.512
N -0.510 -0.426 1.633
C -1.312 0.307 0.764
N -2.593 0.370 0.964
C -3.173 1.216 0.050
C -2.327 1.799 -0.838
S -0.713 1.292 -0.529
C 1.360 -0.942 0.140
C 2.546 -0.411 -0.295
C 2.782 -0.787 -1.638
N 1.873 -1.564 -2.199
S 0.674 -1.863 -1.122
H -0.892 -0.527 2.562
H -4.240 1.360 0.075
H -2.555 2.459 -1.656
H 3.196 0.200 0.310
H 3.642 -0.496 -2.222

## O=C(Nc1ncn[nH]1)[C@H]1C[C@H]2OCSC[C@H]21

- 1: O1-C2-N3-C4 -1°; C2-N3-C4-N5 180°; O1-C2-C9-C10 -20°; hydrogen bond N8-H···O1 2.12 Å, 0.00
- 2: O1-C2-N3-C4 1°; C2-N3-C4-N5 179°; O1-C2-C9-C10 -20°; hydrogen bond N8-H···O1 2.12 Å, 5.61
- 3: O1-C2-N3-C4 -1°; C2-N3-C4-N5 -180°; O1-C2-C9-C10 -154°; hydrogen bond N8-H···O1 2.12 Å, 6.98
- 4: O1-C2-N3-C4 -179°; C2-N3-C4-N5 2°; O1-C2-C9-C10 -5°, 28.00

## O=C(Nc1ncn[nH]1)[C@H]1C[C@H]2OCSC[C@@H]21

- 1: O1-C2-N3-C4 1°; C2-N3-C4-N5 179°; O1-C2-C9-C10 -50°; C10 on C11 equatorial; C9 on C16 equatorial; hydrogen bond N8-H···O1 2.11 Å, 0.00
- 2: O1-C2-N3-C4 1°; C2-N3-C4-N5 179°; O1-C2-C9-C10 -140°; C10 on C11 equatorial; C9 on C16 equatorial; hydrogen bond N8-H···O1 2.12 Å, 2.75
- 3: O1-C2-N3-C4 0°; C2-N3-C4-N5 -179°; O1-C2-C9-C10 29°; C10 on C11 equatorial; C9 on C16 equatorial; hydrogen bond N8-H···O1 2.13 Å, 3.92
- 4: O1-C2-N3-C4 1°; C2-N3-C4-N5 179°; O1-C2-C9-C10 -57°; hydrogen bond N8-H···O1 2.12 Å, 10.11
- 5: O1-C2-N3-C4 2°; C2-N3-C4-N5 178°; O1-C2-C9-C10 -69°; hydrogen bond N8-H···O1 2.12 Å, 10.26

## O=C(Nc1ncn[nH]1)[C@H]1C[C@@H]2OCSC[C@@H]21

- 1: O1-C2-N3-C4 1°; C2-N3-C4-N5 179°; O1-C2-C9-C10 -55°; hydrogen bond N8-H···O1 2.11 Å, 0.00
- 2: O1-C2-N3-C4 -1°; C2-N3-C4-N5 -180°; O1-C2-C9-C10 -21°; hydrogen bond N8-H···O1 2.12 Å, 10.70
- 3: O1-C2-N3-C4 1°; C2-N3-C4-N5 179°; O1-C2-C9-C10 -53°; hydrogen bond N8-H···O1 2.12 Å, 12.58
- 4: O1-C2-N3-C4 0°; C2-N3-C4-N5 179°; O1-C2-C9-C10 -49°; hydrogen bond N8-H···O1 2.11 Å, 12.66
- 5: O1-C2-N3-C4 1°; C2-N3-C4-N5 179°; O1-C2-C9-C10 -52°; hydrogen bond N8-H···O1 2.11 Å, 18.94